Calculated positions (Å), displacements from the relaxed shape (Å), forces (kcal/mol/Å, ±0.2) and work on the way back, half of force times distance (kcal/mol), a distorted molecule. Atoms in the order of the SMILES, hydrogens last

[SiH3]CSCCl:

atom x y z dx dy dz Fx Fy Fz work
Si1 1.379 1.478 -0.977 0.032 0.101 0.088 -30.1 -43.2 2.6 2.5
C2 -0.110 0.275 -0.590 -0.160 0.146 -0.062 75.1 -7.3 57.3 8.3
S3 -0.165 0.194 1.379 -0.040 0.066 0.118 -39.9 -39.3 -52.9 3.6
C4 -1.447 -1.300 1.504 -0.138 -0.111 0.046 322.9 -29.9 102.0 18.3
Cl5 -0.745 -2.855 1.015 -0.055 -0.048 0.013 -6.9 9.7 5.6 0.0
H6 1.380 1.503 -2.399 -0.029 0.127 0.139 7.2 1.1 -26.9 1.9
H7 1.017 2.752 -0.547 0.042 0.029 0.043 -4.0 39.0 17.3 -0.9
H8 2.665 1.001 -0.452 0.004 -0.004 0.059 -1.6 -1.6 3.1 -0.1
H9 0.312 -0.698 -0.918 -0.043 0.170 -0.065 -18.1 6.5 4.7 -0.8
H10 -1.060 0.513 -0.972 -0.154 0.142 0.024 -22.9 7.0 -10.7 -2.1
H11 -1.699 -1.234 2.464 -0.122 -0.004 -0.046 -11.9 -11.8 94.5 1.4
H12 -2.161 -1.119 1.051 0.030 -0.104 0.200 -269.7 70.0 -196.7 27.4

Sum of the work: 59.6 kcal/mol. Energy above the relaxed shape: 53.2 kcal/mol